Distorted molecules: computed positions (Å) and forces (kcal/mol/Å, ±0.2); atoms in the order of the SMILES, hydrogens last

CC(=O)N/C=N\OC(=O)COC(C)=O

Energy above the relaxed shape: 65.2 kcal/mol

{"atoms": ["C", "C", "O", "N", "C", "N", "O", "C", "O", "C", "O", "C", "C", "O", "H", "H", "H", "H", "H", "H", "H", "H", "H", "H"],
 "positions": [[-2.219, 1.701, 1.562], [-2.485, 1.429, 0.108], [-3.495, 1.762, -0.467], [-1.69, 0.866, -0.706], [-1.503, 0.532, -1.89], [-0.626, -0.061, -2.611], [0.45, -0.522, -1.753], [1.466, 0.353, -1.664], [1.513, 1.439, -2.162], [2.603, -0.196, -0.825], [2.306, -1.389, -0.103], [1.391, -1.261, 0.867], [1.14, -2.564, 1.555], [0.84, -0.215, 1.121], [-1.496, 1.008, 1.986], [-3.159, 1.655, 2.105], [-1.821, 2.711, 1.651], [-0.639, 0.48, -0.018], [-2.39, 0.882, -2.398], [2.913, 0.595, -0.149], [3.424, -0.454, -1.488], [2.081, -3.024, 1.843], [0.51, -2.401, 2.422], [0.641, -3.235, 0.857]],
 "forces": [[10.0, -6.5, -4.3], [-105.1, 55.3, 14.4], [-65.6, 33.6, 16.4], [293.9, -104.1, 198.1], [-64.5, 3.0, -146.2], [9.9, -3.5, 9.2], [3.9, -0.5, 4.0], [-1.6, -2.2, 0.7], [0.1, 1.7, -0.3], [0.7, -0.5, -0.3], [-0.5, 0.6, 0.9], [1.7, -3.2, -2.1], [-0.4, 0.6, -0.2], [-2.8, 3.4, 0.5], [0.2, 0.1, 0.6], [0.0, -0.5, -3.0], [0.4, -0.1, -0.8], [-79.3, 28.7, -55.4], [-1.4, -5.8, -32.8], [0.0, 0.3, 0.3], [0.1, 0.0, 0.1], [0.2, -0.2, 0.1], [0.0, -0.1, 0.1], [0.0, 0.1, 0.0]]}

CCN[N+](=O)[O-]

Energy above the relaxed shape: 24.1 kcal/mol

{"atoms": ["C", "C", "N", "N", "O", "O", "H", "H", "H", "H", "H", "H"],
 "positions": [[-1.022, 0.668, 0.702], [0.016, 0.801, -0.399], [0.47, -0.473, -0.943], [1.168, -1.297, -0.08], [1.133, -2.489, -0.334], [1.914, -0.659, 1.002], [-0.618, 0.111, 1.545], [-1.913, 0.158, 0.338], [-1.316, 1.655, 1.058], [-0.383, 1.346, -1.252], [0.896, 1.333, -0.05], [-0.219, -1.048, -1.408]],
 "forces": [[0.4, -1.3, 0.5], [1.1, 4.8, 0.0], [14.4, -2.0, 24.0], [49.6, 33.4, 69.0], [9.6, 29.9, 16.5], [-74.5, -61.4, -107.7], [0.7, 0.2, -0.6], [-0.7, 0.0, -0.2], [0.1, -0.1, -0.7], [-0.5, -0.3, -0.6], [0.1, -1.4, 0.4], [-0.3, -1.9, -0.6]]}